## Electron affinities of radicals (calculated, gas phase, 298.15 K, from a machine-learned potential, ±0.5 kcal/mol)

radical,anion,electron affinity (kcal/mol)
COC1CCCC(N)C1N[NH],COC1CCCC(N)C1N[NH-],8.2
COC1CCCC(N)C1[N]N,COC1CCCC(N)C1[N-]N,8.6
COC1CCCC([NH])C1NN,COC1CCCC([NH-])C1NN,27.3
COC1CCCC1([NH])N,COC1CCCC1([NH-])N,27.6